Conformers (computed, gas phase, atoms numbered as in the SMILES, hydrogens last, ±0.1 kcal/mol)

N#Cc1ccc(CC=C=CCN)cc1:

| conformer | shape | relative energy (kcal/mol) |
| --- | --- | --- |
| 1 | C5-C6-C7-C8 -71°; C6-C7-C8-C9 117°; C9-C10-C11-N12 -2°; C10-C11-N12-H23 -58° | 0.00 |
| 2 | C5-C6-C7-C8 80°; C6-C7-C8-C9 -115°; C9-C10-C11-N12 124°; C10-C11-N12-H23 175° | 0.43 |
| 3 | C5-C6-C7-C8 -109°; C6-C7-C8-C9 -118°; C9-C10-C11-N12 125°; C10-C11-N12-H23 -67° | 0.48 |
| 4 | C5-C6-C7-C8 73°; C6-C7-C8-C9 -114°; C9-C10-C11-N12 124°; C10-C11-N12-H23 -67° | 0.50 |
| 5 | C5-C6-C7-C8 -91°; C6-C7-C8-C9 -116°; C9-C10-C11-N12 -116°; C10-C11-N12-H23 55° | 0.57 |

N#Cc1ccc(CC=C=CCO)cc1:

| conformer | shape | relative energy (kcal/mol) |
| --- | --- | --- |
| 1 | C5-C6-C7-C8 91°; C6-C7-C8-C9 -6°; C9-C10-C11-O12 -112°; C10-C11-O12-H23 56° | 0.00 |
| 2 | C5-C6-C7-C8 -61°; C6-C7-C8-C9 109°; C9-C10-C11-O12 4°; C10-C11-O12-H23 -51° | 0.43 |
| 3 | C5-C6-C7-C8 -116°; C6-C7-C8-C9 -117°; C9-C10-C11-O12 119°; C10-C11-O12-H23 -58° | 1.37 |
| 4 | C5-C6-C7-C8 -121°; C6-C7-C8-C9 -117°; C9-C10-C11-O12 -121°; C10-C11-O12-H23 59° | 1.40 |
| 5 | C5-C6-C7-C8 -105°; C6-C7-C8-C9 -109°; C9-C10-C11-O12 -118°; C10-C11-O12-H23 -168° | 2.38 |

N#Cc1ccc(CC=C=COC(F)(F)F)cc1:

| conformer | shape | relative energy (kcal/mol) |
| --- | --- | --- |
| 1 | C5-C6-C7-C8 -89°; C6-C7-C8-C9 3°; C9-C10-O11-C12 4°; C10-O11-C12-F13 178° | 0.00 |
| 2 | C5-C6-C7-C8 98°; C6-C7-C8-C9 -1°; C9-C10-O11-C12 -143°; C10-O11-C12-F13 60° | 0.11 |
| 3 | C5-C6-C7-C8 62°; C6-C7-C8-C9 -122°; C9-C10-O11-C12 -7°; C10-O11-C12-F13 -178° | 0.20 |
| 4 | C5-C6-C7-C8 -82°; C6-C7-C8-C9 3°; C9-C10-O11-C12 175°; C10-O11-C12-F13 -179° | 0.38 |

NC(=O)C=C=CC[SiH3]:

| conformer | shape | relative energy (kcal/mol) |
| --- | --- | --- |
| 1 | H9-N1-C2-O3 176°; N1-C2-C4-C5 -1°; C5-C6-C7-Si8 -107° | 0.00 |
| 2 | H9-N1-C2-O3 -171°; N1-C2-C4-C5 0°; C5-C6-C7-Si8 104° | 0.28 |
| 3 | H9-N1-C2-O3 -6°; N1-C2-C4-C5 179°; C5-C6-C7-Si8 -104° | 2.17 |
| 4 | H9-N1-C2-O3 -6°; N1-C2-C4-C5 -178°; C5-C6-C7-Si8 -106° | 2.26 |